Enthalpies of homolysis of CCC1(S(C)(=O)=O)CCCC2CCC21, computed (isolated molecules, 298.15 K, ±0.6 kcal/mol)

bond  radicals formed                                         enthalpy of homolysis (kcal/mol)
C-S   CC[C]1CCCC2CCC12 + C[S](=O)=O                           67.4
C-S   CCC1([S](=O)=O)CCCC2CCC21 + methyl radical ([CH3])      68.2
C-C   ethyl radical ([CH2]C) + CS(=O)(=O)[C]1CCCC2CCC12       81.9
C-C   methyl radical ([CH3]) + [CH2]C1(S(C)(=O)=O)CCCC2CCC21  88.0
C-H   C[CH]C1(S(C)(=O)=O)CCCC2CCC21 + hydrogen atom ([H])     95.5
C-H   CCC1(S(C)(=O)=O)CCCC2CC[C]21 + hydrogen atom ([H])      95.9
C-H   CCC1(S(C)(=O)=O)[CH]CCC2CCC21 + hydrogen atom ([H])     96.8
C-H   CCC1(S(C)(=O)=O)CC[CH]C2CCC21 + hydrogen atom ([H])     98.7
C-H   CCC1(S(C)(=O)=O)C[CH]CC2CCC21 + hydrogen atom ([H])     99.3
C-H   CCC1(S(C)(=O)=O)CCC[C]2CCC21 + hydrogen atom ([H])      100.3
C-H   [CH2]CC1(S(C)(=O)=O)CCCC2CCC21 + hydrogen atom ([H])    100.9
C-H   CCC1(S(C)(=O)=O)CCCC2C[CH]C21 + hydrogen atom ([H])     101.5
C-H   CCC1(S(C)(=O)=O)CCCC2[CH]CC21 + hydrogen atom ([H])     102.8
C-H   [CH2]S(=O)(=O)C1(CC)CCCC2CCC21 + hydrogen atom ([H])    104.2